Bonds broken and formed (computed, isolated molecules, 298.15 K, bond dissociation enthalpies in kJ/mol, ±2 kJ/mol):

O=CC1CC(Cl)OC1=O + hydrogen bromide, Br → O=CBr + O=C1CCC(Cl)O1; broken C-C in O=CC1CC(Cl)OC1=O 324, Br-H in hydrogen bromide, Br 365; formed C-Br in O=CBr 283, C-H in O=C1CCC(Cl)O1 402; ΔH 689 - 685 = 4 kJ/mol

O=CC1CCC(=O)O1 + hydrogen sulfide, S → O=C1CCC(S)O1 + formaldehyde, C=O; broken C-C in O=CC1CCC(=O)O1 332, S-H in hydrogen sulfide, S 380; formed C-S in O=C1CCC(S)O1 305, C-H in formaldehyde, C=O 368; ΔH 712 - 673 = 39 kJ/mol

C#CC(=O)CC(=O)O + water, O → malonic acid, O=C(O)CC(=O)O + acetylene, C#C; broken C-C in C#CC(=O)CC(=O)O 480, O-H in water, O 496; formed C-O in malonic acid, O=C(O)CC(=O)O 458, C-H in acetylene, C#C 557; ΔH 976 - 1015 = -39 kJ/mol

O=C(O)CC(=O)CC(=O)O + ammonia, N → hydroxylamine, NO + O=CCC(=O)CC(=O)O; broken O-C in O=C(O)CC(=O)CC(=O)O 458, N-H in ammonia, N 449; formed O-N in hydroxylamine, NO 266, C-H in O=CCC(=O)CC(=O)O 375; ΔH 907 - 641 = 266 kJ/mol